Bonds broken and formed, calculated (isolated molecules, 298.15 K, bond dissociation enthalpies in kJ/mol, machine-learned potential, ±2 kJ/mol):

CC(C)(C)C1CC(CN)CCC1=O + hydrogen bromide, Br -> CC(C)(C)C1CC(Br)CCC1=O + methylamine, CN; broken C-C in CC(C)(C)C1CC(CN)CCC1=O 341.5, Br-H in hydrogen bromide, Br 364.7; formed C-Br in CC(C)(C)C1CC(Br)CCC1=O 301.0, C-H in methylamine, CN 387.8; ΔH 706.2 - 688.8 = 17.4 kJ/mol